## Geometry (calculated, gas phase, Å, at the energy minimum)

### c1cc(CNC2CCCCC2)c2cc3ccncc3cc2c1, C20H22N2

44
c1cc(CNC2CCCCC2)c2cc3ccncc3cc2c1
C -0.704 2.860 2.911
H -0.042 0.694 1.392
C -1.449 -4.458 -1.259
H -3.045 -3.822 -2.548
H -1.652 4.159 4.306
H -4.418 -2.742 -0.798
C -2.917 -4.128 -1.506
H 3.981 3.533 -1.171
H -2.805 -0.974 -0.059
H 0.470 -3.474 -1.226
H 1.138 -1.193 0.878
C 0.800 5.084 2.410
H -0.273 -0.534 -1.584
H 2.694 4.746 0.507
H 1.683 -1.790 -0.683
C 2.372 2.684 0.002
H -3.535 -5.014 -1.357
H -0.915 -2.418 0.542
H -1.329 2.009 3.146
C -3.378 -3.000 -0.591
C 0.317 2.739 1.926
C 1.143 -0.971 -0.194
H 3.141 -0.602 -1.913
C -0.885 4.048 3.553
H 4.453 1.445 -2.394
N -0.247 -0.854 -0.622
C 1.095 3.902 1.665
H -0.632 -2.862 -2.452
C -2.495 -1.765 -0.742
H -1.335 -4.851 -0.244
C 0.576 1.564 1.221
H -2.597 -1.368 -1.758
N -0.136 5.174 3.314
H -1.114 -5.243 -1.938
C -1.026 -2.083 -0.497
C 1.596 1.507 0.267
H -3.340 -3.342 0.448
C 3.408 2.635 -0.978
C 2.910 0.310 -1.378
C 1.903 0.300 -0.453
H 1.389 5.976 2.221
C 3.668 1.482 -1.652
C 2.105 3.858 0.707
C -0.573 -3.219 -1.418

Rotational constants (GHz): 0.453, 0.147, 0.114

### c1cc(CNc2ccncn2)c2nnccc2c1, C13H11N5

29
c1cc(CNc2ccncn2)c2nnccc2c1
H -0.024 -4.129 -0.640
H -0.757 1.545 -2.014
C -1.029 -1.006 -1.577
C 2.323 -2.895 0.084
H -1.897 -0.505 -1.983
H 1.007 1.462 -2.121
N -2.963 2.499 2.204
C -3.016 2.050 0.959
H 0.390 2.844 2.260
C -0.595 2.610 1.882
N -2.003 1.840 0.113
C 0.001 -3.062 -0.816
H -1.968 -2.952 -1.606
N 2.291 -0.174 -0.382
C -1.071 -2.405 -1.352
C 0.083 -0.267 -1.272
C -1.721 2.774 2.648
H -1.647 3.141 3.664
C 1.207 -0.936 -0.701
H 2.381 -3.956 0.289
N 3.351 -0.722 0.141
C 0.145 1.220 -1.503
H -4.000 1.818 0.573
C -0.781 2.128 0.572
C 3.372 -2.059 0.368
C 1.168 -2.332 -0.477
H 4.292 -2.423 0.802
N 0.276 1.976 -0.272
H 1.187 1.916 0.154

Rotational constants (GHz): 0.794, 0.282, 0.247

### c1cc(CNc2ccnnc2)ccn1, C10H10N4

24
c1cc(CNc2ccnnc2)ccn1
H 2.884 2.476 0.583
C -2.386 -2.158 -1.525
H 0.537 -0.239 3.743
C 1.093 1.277 0.800
H 0.655 -3.265 -1.653
C 2.299 1.850 1.247
N 2.157 0.927 3.351
C 0.144 -1.210 -1.297
N -1.385 -3.033 -1.662
C -0.904 -0.312 -1.154
C -0.148 -2.548 -1.545
C 1.013 0.362 2.981
H -0.893 1.713 -1.806
H -1.406 1.497 -0.142
H 1.108 2.246 -0.971
C -2.200 -0.807 -1.269
C 0.424 0.495 1.726
H -3.385 -2.562 -1.621
C -0.682 1.160 -0.891
H -3.056 -0.155 -1.158
H 1.168 -0.879 -1.208
N 0.665 1.488 -0.487
N 2.802 1.685 2.456
H -0.505 -0.009 1.501

Rotational constants (GHz): 1.674, 0.373, 0.349

### c1cc(CNc2cncnc2)ncn1, C9H9N5

23
c1cc(CNc2cncnc2)ncn1
C 0.075 0.738 -0.283
C 0.588 -1.551 -0.952
H -0.524 -0.980 0.657
H -2.127 0.773 3.622
N -2.014 2.677 2.857
H -0.074 -3.302 0.121
H -0.536 3.422 -0.070
C -0.682 1.451 0.806
H -1.759 4.460 1.856
C -0.885 2.826 0.761
C -1.768 1.374 2.798
C 1.437 -1.168 -1.991
H 2.637 -4.042 -2.881
C -1.563 3.396 1.824
H 1.147 0.942 -0.141
C 2.050 -3.324 -2.326
H 1.534 -0.130 -2.284
N -0.213 -0.671 -0.253
H -0.202 1.170 -1.247
C 0.559 -2.923 -0.674
N 2.165 -2.050 -2.680
N 1.279 -3.808 -1.347
N -1.123 0.720 1.828

Rotational constants (GHz): 2.779, 0.285, 0.260

### c1cc(CNc2nnsn2)c2ncsc2c1, C9H7N5S2

23
c1cc(CNc2nnsn2)c2ncsc2c1
N 0.064 -1.186 -1.799
N -0.784 -4.220 -0.370
H 0.953 0.597 -2.303
S -2.422 2.538 1.087
H 2.006 -0.543 -1.463
C 1.585 0.571 0.886
N -1.519 1.266 -0.981
C 0.098 -2.324 -1.057
N 1.139 -2.705 -0.340
C 0.057 1.855 2.270
C -0.531 1.209 -0.009
C 0.704 0.563 -0.179
C 1.268 1.211 2.095
H -0.870 -0.872 -2.018
C -0.842 1.846 1.201
H -3.432 2.099 -1.109
C -2.538 1.925 -0.530
S 0.731 -4.144 0.290
N -0.998 -3.165 -1.078
H 2.534 0.062 0.785
C 1.004 -0.121 -1.487
H 1.981 1.193 2.907
H -0.186 2.343 3.203

Rotational constants (GHz): 0.835, 0.270, 0.246